Calculated electron affinities of radicals (isolated molecules, 298.15 K, machine-learned potential, ±2 kJ/mol):

| radical | anion | electron affinity (kJ/mol) |
| --- | --- | --- |
| CC(=O)C1(C#N)CC[N]CC1 | CC(=O)C1(C#N)CC[N-]CC1 | 126.6 |
| CC(=O)C(O)OC(=O)C1(Cl)CC[N]C1 | CC(=O)C(O)OC(=O)C1(Cl)CC[N-]C1 | 134.0 |
| CC(=O)C(Oc1ncsn1)c1nc(N[NH])cnc1P(C)C | CC(=O)C(Oc1ncsn1)c1nc(N[NH-])cnc1P(C)C | 152.1 |
| CC(=O)[C](O)OC(=O)C1(Cl)CCNC1 | CC(=O)[C-](O)OC(=O)C1(Cl)CCNC1 | 164.0 |
| CC(=O)[C](Oc1nnc(C(C)(C)C)c(Cl)n1)C1CC1 | CC(=O)[C-](Oc1nnc(C(C)(C)C)c(Cl)n1)C1CC1 | 191.2 |
| CC(=O)C(Oc1ncsn1)c1nc([N]N)cnc1P(C)C | CC(=O)C(Oc1ncsn1)c1nc([N-]N)cnc1P(C)C | 216.1 |
| [CH2]C(=O)C1(NC=O)CC1 | [CH2-]C(=O)C1(NC=O)CC1 | 216.7 |
| [CH2]C(=O)C(Oc1nnc(C(C)(C)C)c(Cl)n1)C1CC1 | [CH2-]C(=O)C(Oc1nnc(C(C)(C)C)c(Cl)n1)C1CC1 | 218.8 |
| CC(=O)C1(C)CCCC(C(F)(F)F)CCC1[N][Si](C)(C)C | CC(=O)C1(C)CCCC(C(F)(F)F)CCC1[N-][Si](C)(C)C | 221.2 |
| [CH2]C(=O)C1(C)CCCC(C(F)(F)F)CCC1N[Si](C)(C)C | [CH2-]C(=O)C1(C)CCCC(C(F)(F)F)CCC1N[Si](C)(C)C | 221.7 |
| CC(=O)C1([NH])CC(C)N1C(=O)O | CC(=O)C1([NH-])CC(C)N1C(=O)O | 228.9 |
| [CH2]C(=O)C1(N)N(C)CCN1C#N | [CH2-]C(=O)C1(N)N(C)CCN1C#N | 229.3 |
| [CH2]C(=O)C1(CO)CN1 | [CH2-]C(=O)C1(CO)CN1 | 230.5 |
| CC(=O)C1([NH])N(C)CCN1C#N | CC(=O)C1([NH-])N(C)CCN1C#N | 230.9 |
| [CH2]C(=O)C1(C#N)CCNCC1 | [CH2-]C(=O)C1(C#N)CCNCC1 | 242.1 |
| CC(=O)[C](Oc1ncsn1)c1nc(NN)cnc1P(C)C | CC(=O)[C-](Oc1ncsn1)c1nc(NN)cnc1P(C)C | 243.9 |
| [CH2]C(=O)C(Oc1ncsn1)c1nc(NN)cnc1P(C)C | [CH2-]C(=O)C(Oc1ncsn1)c1nc(NN)cnc1P(C)C | 244.4 |
| CC(=O)C1(C[O])CN1 | CC(=O)C1(C[O-])CN1 | 246.2 |
| [CH2]C(=O)C(O)OC(=O)C1(Cl)CCNC1 | [CH2-]C(=O)C(O)OC(=O)C1(Cl)CCNC1 | 264.4 |
| CC(=O)C1([N]C=O)CC1 | CC(=O)C1([N-]C=O)CC1 | 297.6 |
| CC(=O)C1(C([O])=O)CCCCC1 | CC(=O)C1(C(=O)[O-])CCCCC1 | 369.6 |
| CC(=O)C1(N)CC(C)N1C([O])=O | CC(=O)C1(N)CC(C)N1C(=O)[O-] | 373.7 |